**Electron affinities of radicals, computed (isolated molecules, 298.15 K, ±2 kJ/mol)**

| radical | anion | electron affinity (kJ/mol) |
| --- | --- | --- |
| N#CCC(=O)Nc1cccc(C[NH])c1 | N#CCC(=O)Nc1cccc(C[NH-])c1 | 135.9 |
| [CH2]S(=O)CC(=O)N(C)COC | [CH2-]S(=O)CC(=O)N(C)COC | 196.3 |
| COc1ccc([CH]C(=O)OC(=O)CC2CO2)cc1 | COc1ccc([CH-]C(=O)OC(=O)CC2CO2)cc1 | 234.3 |
| COCN(C)C(=O)[CH]S(C)=O | COCN(C)C(=O)[CH-]S(C)=O | 238.6 |
| [S]c1cccc(Cc2ccccc2)c1Cl | [S-]c1cccc(Cc2ccccc2)c1Cl | 254.1 |
| COc1ccc(CC(=O)OC(=O)[CH]C2CO2)cc1 | COc1ccc(CC(=O)OC(=O)[CH-]C2CO2)cc1 | 263.0 |
| CCNC(=O)[CH]C(=O)O | CCNC(=O)[CH-]C(=O)O | 273.1 |
| [CH2]C(=O)CC(C)(O)C#N | [CH2-]C(=O)CC(C)(O)C#N | 274.0 |
| CC(=O)[CH]C(C)(O)C#N | CC(=O)[CH-]C(C)(O)C#N | 275.4 |
| N#C[CH]C(=O)Nc1cccc(CN)c1 | N#C[CH-]C(=O)Nc1cccc(CN)c1 | 290.0 |
| [C]#Cc1cc(F)oc1CC | [C-]#Cc1cc(F)oc1CC | 299.7 |
| CN(C)C[N]C(=O)c1cccc(Br)c1 | CN(C)C[N-]C(=O)c1cccc(Br)c1 | 310.7 |
| N#CCC(=O)[N]c1cccc(CN)c1 | N#CCC(=O)[N-]c1cccc(CN)c1 | 312.1 |
| CC(=O)CC(C)([O])C#N | CC(=O)CC(C)([O-])C#N | 320.9 |
| CC[N]C(=O)CC(=O)O | CC[N-]C(=O)CC(=O)O | 355.6 |
| CCNC(=O)CC([O])=O | CCNC(=O)CC(=O)[O-] | 392.8 |
| CC1COC(Oc2cn(B([O])O)nn2)SC1 | CC1COC(Oc2cn(B([O-])O)nn2)SC1 | 401.6 |
| [O]C(=O)c1ccnnn1 | O=C([O-])c1ccnnn1 | 405.9 |